Calculated conformers (gas phase, atoms numbered as in the SMILES, hydrogens last, machine-learned potential, ±0.1 kcal/mol)

**N[C@H]1C(=O)OC[C@H]1C1CC1**

conformer	shape	relative energy (kcal/mol)
1	H11-N1-C2-C3 50°; C6-C7-C8-C9 -89°	0.00
2	H11-N1-C2-C3 58°; C6-C7-C8-C9 -90°	0.85
3	H11-N1-C2-C3 36°; C6-C7-C8-C9 -82°	1.28
4	H11-N1-C2-C3 -55°; C6-C7-C8-C9 -85°	2.25
5	H11-N1-C2-C3 -40°; C6-C7-C8-C9 -154°	3.02

**C=CC(=O)CC#N**

conformer	shape	relative energy (kcal/mol)
1	C1-C2-C3-O4 177°; C2-C3-C5-C6 -63°	0.00
2	C1-C2-C3-O4 -1°; C2-C3-C5-C6 -40°	0.08
3	C1-C2-C3-O4 180°; C2-C3-C5-C6 -179°	0.73

**COC(=O)N1CC[C@H](S(C)(=O)=O)CC1=O**

conformer	shape	relative energy (kcal/mol)
1	C1-O2-C3-O4 -4°; O2-C3-N5-C6 165°; C7-C8-S9-C10 176°	0.00
2	C1-O2-C3-O4 -1°; O2-C3-N5-C6 177°; C7-C8-S9-C10 179°	0.11
3	C1-O2-C3-O4 0°; O2-C3-N5-C6 177°; C7-C8-S9-C10 69°	0.60
4	C1-O2-C3-O4 5°; O2-C3-N5-C6 -168°; C7-C8-S9-C10 165°	1.02
5	C1-O2-C3-O4 -5°; O2-C3-N5-C6 167°; C7-C8-S9-C10 -61°	1.23

**C[C@H]1CC[C@]2(C(N)=O)CN[C@H](/C=N\O)S[C@@H]12**

conformer	shape	relative energy (kcal/mol)
1	C4-C5-C6-N7 -163°; C5-C6-N7-H25 -178°; N10-C11-C12-N13 64°; C12-N13-O14-H32 177°; C4 on C5 equatorial; C6 on C5 axial; C12 on C11 axial; C2 on C16 equatorial; hydrogen bond N7-H···N10 1.99 Å; hydrogen bond N10-H···O14 2.24 Å	0.00
2	C4-C5-C6-N7 159°; C5-C6-N7-H25 -25°; N10-C11-C12-N13 161°; C12-N13-O14-H32 -180°	3.94
3	C4-C5-C6-N7 -99°; C5-C6-N7-H25 167°; N10-C11-C12-N13 37°; C12-N13-O14-H32 -9°; C4 on C5 equatorial; C6 on C5 axial; C12 on C11 axial; C2 on C16 equatorial; hydrogen bond O14-H···N10 1.81 Å	4.23
4	C4-C5-C6-N7 164°; C5-C6-N7-H25 -26°; N10-C11-C12-N13 -54°; C12-N13-O14-H32 -178°; hydrogen bond N10-H···O14 2.11 Å	5.09

**C[C@H]1CC[C@]2(C(N)=O)CN[C@@H](/C=N\O)S[C@@H]12**

conformer	shape	relative energy (kcal/mol)
1	C4-C5-C6-N7 162°; C5-C6-N7-H25 -27°; N10-C11-C12-N13 -150°; C12-N13-O14-H32 179°; C4 on C5 equatorial; C6 on C5 axial; C12 on C11 equatorial; C2 on C16 equatorial	0.00
2	C4-C5-C6-N7 167°; C5-C6-N7-H25 -175°; N10-C11-C12-N13 53°; C12-N13-O14-H32 -179°; C4 on C5 equatorial; C6 on C5 axial; C12 on C11 equatorial; C2 on C16 equatorial; hydrogen bond N10-H···O14 2.14 Å	0.15
3	C4-C5-C6-N7 -165°; C5-C6-N7-H25 -180°; N10-C11-C12-N13 -72°; C12-N13-O14-H32 -178°; C4 on C5 equatorial; C6 on C5 axial; C12 on C11 equatorial; C2 on C16 equatorial; hydrogen bond N7-H···N10 2.00 Å	1.26
4	C4-C5-C6-N7 -165°; C5-C6-N7-H25 -2°; N10-C11-C12-N13 -112°; C12-N13-O14-H32 -179°; C4 on C5 equatorial; C6 on C5 axial; C12 on C11 equatorial; C2 on C16 equatorial; hydrogen bond N7-H···N10 2.01 Å	2.13

**C[C@H]1C[C@H](Cl)C[C@H]2[C@H]1N[C@H](S(N)(=O)=O)C[C@@H]2S(C)(=O)=O**

conformer	shape	relative energy (kcal/mol)
1	N9-C10-S11-N12 -67°; C10-S11-N12-H34 101°; C15-C16-S17-C18 45°; C1 on C2 axial; Cl5 on C4 equatorial; C16 on C7 equatorial; N9 on C8 equatorial; C6 on C7 equatorial; C2 on C8 equatorial; S11 on C10 equatorial; S17 on C16 equatorial	0.00
2	N9-C10-S11-N12 -69°; C10-S11-N12-H34 106°; C15-C16-S17-C18 146°; C1 on C2 axial; Cl5 on C4 equatorial; C16 on C7 equatorial; N9 on C8 equatorial; C6 on C7 equatorial; C2 on C8 equatorial; S11 on C10 equatorial; S17 on C16 equatorial	0.38
3	N9-C10-S11-N12 -69°; C10-S11-N12-H34 -125°; C15-C16-S17-C18 -78°; C1 on C2 axial; Cl5 on C4 equatorial; C16 on C7 equatorial; N9 on C8 equatorial; C6 on C7 equatorial; C2 on C8 equatorial; S11 on C10 equatorial; S17 on C16 equatorial	0.77
4	N9-C10-S11-N12 168°; C10-S11-N12-H34 -111°; C15-C16-S17-C18 -77°; C1 on C2 axial; Cl5 on C4 equatorial; C16 on C7 equatorial; N9 on C8 equatorial; C6 on C7 equatorial; C2 on C8 equatorial; S11 on C10 equatorial; S17 on C16 equatorial	1.09
5	N9-C10-S11-N12 66°; C10-S11-N12-H34 -98°; C15-C16-S17-C18 145°; C1 on C2 axial; Cl5 on C4 equatorial; C16 on C7 equatorial; N9 on C8 equatorial; C6 on C7 equatorial; C2 on C8 equatorial; S11 on C10 equatorial; S17 on C16 equatorial	1.72